Relaxed molecules: calculated positions (Å); atoms in the order of the SMILES, hydrogens last

## C=C/C=C(\C(=O)C(C)(C)C)c1ccccc1

atom x y z
C1 3.720 -1.204 1.966
C2 2.833 -0.822 1.037
C3 1.690 0.016 1.344
C4 0.745 0.399 0.465
C5 0.826 -0.014 -0.980
O6 1.656 0.482 -1.713
C7 -0.131 -1.091 -1.514
C8 0.751 -2.291 -1.879
C9 -1.183 -1.528 -0.499
C10 -0.806 -0.552 -2.775
C11 -0.403 1.248 0.835
C12 -0.921 2.156 -0.093
C13 -2.005 2.964 0.235
C14 -2.588 2.872 1.493
C15 -2.082 1.968 2.423
C16 -1.001 1.160 2.095
H17 4.567 -1.825 1.714
H18 3.614 -0.896 2.998
H19 2.970 -1.134 0.009
H20 1.609 0.359 2.371
H21 1.519 -1.997 -2.594
H22 0.135 -3.072 -2.324
H23 1.237 -2.708 -0.995
H24 -1.868 -0.719 -0.250
H25 -1.768 -2.345 -0.922
H26 -0.725 -1.885 0.423
H27 -1.463 0.285 -2.537
H28 -1.409 -1.337 -3.231
H29 -0.062 -0.217 -3.495
H30 -0.459 2.246 -1.068
H31 -2.389 3.666 -0.492
H32 -3.435 3.495 1.746
H33 -2.538 1.884 3.398
H34 -0.634 0.437 2.811

Bonds of each atom but hydrogen, with their lengths:
C1: C2 1.340, H17 1.080, H18 1.082
C2: C1 1.340, C3 1.450, H19 1.083
C3: C2 1.450, C4 1.346, H20 1.086
C4: C3 1.346, C5 1.505, C11 1.475
C5: C4 1.505, O6 1.213, C7 1.537
O6: C5 1.213
C7: C5 1.537, C8 1.533, C9 1.526, C10 1.528
C8: C7 1.533, H21 1.090, H22 1.090, H23 1.092
C9: C7 1.526, H24 1.089, H25 1.090, H26 1.090
C10: C7 1.528, H27 1.090, H28 1.090, H29 1.088
C11: C4 1.475, C12 1.398, C16 1.397
C12: C11 1.398, C13 1.391, H30 1.083
C13: C12 1.391, C14 1.390, H31 1.081
C14: C13 1.390, C15 1.392, H32 1.081
C15: C14 1.392, C16 1.389, H33 1.080
C16: C11 1.397, C15 1.389, H34 1.082

Double bonds: C1=C2, C3=C4, C5=O6
Aromatic bonds: C11:C12, C11:C16, C12:C13, C13:C14, C14:C15, C15:C16

C3=C4 Z: C2 and C5 on the same side

## C=CC/C=C\C(=C)C(=C)C

atom x y z
C1 3.361 0.595 1.016
C2 3.094 -0.496 0.300
C3 1.788 -1.242 0.301
C4 0.827 -0.805 1.362
C5 -0.300 -0.109 1.174
C6 -0.791 0.421 -0.115
C7 -0.001 1.200 -0.874
C8 -2.175 0.099 -0.513
C9 -2.893 -0.811 0.162
C10 -2.756 0.800 -1.707
H11 2.622 1.030 1.676
H12 4.325 1.078 0.957
H13 3.862 -0.897 -0.353
H14 1.327 -1.145 -0.685
H15 2.005 -2.305 0.439
H16 1.073 -1.099 2.375
H17 -0.929 0.086 2.036
H18 1.003 1.442 -0.557
H19 -0.341 1.610 -1.814
H20 -2.483 -1.346 1.007
H21 -3.906 -1.046 -0.135
H22 -2.719 1.882 -1.583
H23 -2.200 0.557 -2.613
H24 -3.791 0.502 -1.855

Bonds of each atom but hydrogen, with their lengths:
C1: C2 1.332, H11 1.082, H12 1.080
C2: C1 1.332, C3 1.504, H13 1.085
C3: C2 1.504, C4 1.497, H14 1.093, H15 1.094
C4: C3 1.497, C5 1.338, H16 1.083
C5: C4 1.338, C6 1.478, H17 1.085
C6: C5 1.478, C7 1.344, C8 1.476
C7: C6 1.344, H18 1.080, H19 1.080
C8: C6 1.476, C9 1.341, C10 1.502
C9: C8 1.341, H20 1.081, H21 1.081
C10: C8 1.502, H22 1.090, H23 1.090, H24 1.087

Double bonds: C1=C2, C4=C5, C6=C7, C8=C9

C4=C5 Z: C3 and C6 on the same side

## Fc1ccc(Cc2cccc(S)c2)cc1

atom x y z
F1 2.267 -1.920 4.197
C2 1.885 -1.128 3.181
C3 2.851 -0.447 2.465
C4 2.441 0.367 1.411
C5 1.095 0.496 1.079
C6 0.658 1.386 -0.061
C7 -0.287 0.697 -1.013
C8 0.135 -0.421 -1.738
C9 -0.741 -1.063 -2.599
C10 -2.048 -0.611 -2.752
C11 -2.476 0.501 -2.033
S12 -4.112 1.149 -2.154
C13 -1.592 1.149 -1.168
C14 0.152 -0.212 1.827
C15 0.538 -1.026 2.882
H16 3.892 -0.557 2.727
H17 3.185 0.904 0.839
H18 0.173 2.280 0.335
H19 1.543 1.723 -0.604
H20 1.146 -0.786 -1.616
H21 -0.412 -1.928 -3.158
H22 -2.725 -1.122 -3.423
H23 -4.561 0.264 -3.050
H24 -1.926 2.015 -0.611
H25 -0.897 -0.134 1.572
H26 -0.183 -1.579 3.466

Bonds of each atom but hydrogen, with their lengths:
F1: C2 1.344
C2: F1 1.344, C3 1.382, C15 1.384
C3: C2 1.382, C4 1.393, H16 1.079
C4: C3 1.393, C5 1.392, H17 1.081
C5: C4 1.392, C6 1.511, C14 1.396
C6: C5 1.511, C7 1.508, H18 1.091, H19 1.092
C7: C6 1.508, C8 1.398, C13 1.390
C8: C7 1.398, C9 1.386, H20 1.082
C9: C8 1.386, C10 1.391, H21 1.081
C10: C9 1.391, C11 1.392, H22 1.082
C11: C10 1.392, S12 1.764, C13 1.396
S12: C11 1.764, H23 1.337
C13: C7 1.390, C11 1.396, H24 1.082
C14: C5 1.396, C15 1.387, H25 1.082
C15: C2 1.384, C14 1.387, H26 1.080

Aromatic bonds: C2:C3, C2:C15, C3:C4, C4:C5, C5:C14, C7:C8, C7:C13, C8:C9, C9:C10, C10:C11, C11:C13, C14:C15

## CN(/C=C\S(C)(=O)=O)CF

atom x y z
C1 2.319 -1.037 1.163
N2 1.231 -0.718 0.247
C3 -0.014 -1.172 0.589
C4 -1.275 -0.922 0.170
S5 -1.952 0.127 -1.049
C6 -1.919 1.742 -0.341
O7 -3.325 -0.265 -1.175
O8 -1.118 0.154 -2.221
C9 1.457 0.383 -0.609
F10 1.349 1.592 0.100
H11 2.389 -0.314 1.978
H12 2.167 -2.029 1.580
H13 3.257 -1.035 0.613
H14 0.042 -1.925 1.366
H15 -2.057 -1.497 0.641
H16 -0.892 2.018 -0.114
H17 -2.337 2.406 -1.094
H18 -2.536 1.742 0.553
H19 0.736 0.407 -1.415
H20 2.477 0.343 -0.983

Bonds of each atom but hydrogen, with their lengths:
C1: N2 1.458, H11 1.092, H12 1.087, H13 1.087
N2: C1 1.458, C3 1.369, C9 1.413
C3: N2 1.369, C4 1.352, H14 1.083
C4: C3 1.352, S5 1.745, H15 1.079
S5: C4 1.745, C6 1.764, O7 1.433, O8 1.439
C6: S5 1.764, H16 1.087, H17 1.087, H18 1.086
O7: S5 1.433
O8: S5 1.439
C9: N2 1.413, F10 1.406, H19 1.082, H20 1.087
F10: C9 1.406

Double bonds: C3=C4, S5=O7, S5=O8

C3=C4 Z: N2 and S5 on the same side

## CN(C)c1ccnc(C=O)n1

atom x y z
C1 1.783 -1.231 -0.908
N2 0.691 -0.315 -1.186
C3 0.737 0.443 -2.418
C4 -0.125 0.087 -0.183
C5 -1.080 1.118 -0.355
C6 -1.872 1.424 0.725
N7 -1.777 0.799 1.910
C8 -0.842 -0.145 1.960
C9 -0.735 -0.833 3.290
O10 0.053 -1.709 3.538
N11 -0.011 -0.532 1.000
H12 2.024 -1.769 -1.821
H13 2.674 -0.701 -0.562
H14 1.481 -1.931 -0.138
H15 1.420 -0.054 -3.101
H16 1.088 1.466 -2.261
H17 -0.244 0.478 -2.890
H18 -1.191 1.654 -1.283
H19 -2.616 2.207 0.653
H20 -1.456 -0.456 4.032

Bonds of each atom but hydrogen, with their lengths:
C1: N2 1.452, H12 1.087, H13 1.093, H14 1.084
N2: C1 1.452, C3 1.447, C4 1.354
C3: N2 1.447, H15 1.086, H16 1.093, H17 1.089
C4: N2 1.354, C5 1.416, N11 1.340
C5: C4 1.416, C6 1.374, H18 1.077
C6: C5 1.374, N7 1.343, H19 1.083
N7: C6 1.343, C8 1.330
C8: N7 1.330, C9 1.501, N11 1.327
C9: C8 1.501, O10 1.204, H20 1.101
O10: C9 1.204
N11: C4 1.340, C8 1.327

Double bond: C9=O10
Aromatic bonds: C4:C5, C4:N11, C5:C6, C6:N7, N7:C8, C8:N11

## CC(C)CC[C@@H](Br)[S@@](C)=O

atom x y z
C1 0.099 -1.979 -1.509
C2 0.572 -1.848 -0.066
C3 0.484 -3.192 0.645
C4 -0.225 -0.797 0.705
C5 -0.114 0.606 0.122
C6 -0.812 1.639 0.976
Br7 0.162 2.071 2.600
S8 -1.205 3.205 0.114
C9 0.446 3.621 -0.455
O10 -1.964 2.786 -1.089
H11 0.654 -2.761 -2.026
H12 0.225 -1.055 -2.071
H13 -0.959 -2.247 -1.537
H14 1.620 -1.531 -0.073
H15 -0.551 -3.541 0.670
H16 1.078 -3.948 0.133
H17 0.836 -3.121 1.674
H18 -1.279 -1.094 0.726
H19 0.121 -0.781 1.742
H20 -0.587 0.652 -0.862
H21 0.938 0.877 0.004
H22 -1.790 1.290 1.306
H23 1.125 3.703 0.391
H24 0.771 2.865 -1.165
H25 0.352 4.581 -0.956

Bonds of each atom but hydrogen, with their lengths:
C1: C2 1.524, H11 1.089, H12 1.089, H13 1.092
C2: C1 1.524, C3 1.523, C4 1.528, H14 1.095
C3: C2 1.523, H15 1.093, H16 1.089, H17 1.090
C4: C2 1.528, C5 1.523, H18 1.095, H19 1.093
C5: C4 1.523, C6 1.511, H20 1.093, H21 1.093
C6: C5 1.511, Br7 1.942, S8 1.830, H22 1.090
Br7: C6 1.942
S8: C6 1.830, C9 1.795, O10 1.483
C9: S8 1.795, H23 1.088, H24 1.087, H25 1.087
O10: S8 1.483

Double bond: S8=O10

C6 [C@@H]: H22, Br7, S8 clockwise seen from C5